Calculated positions (Å), displacements from the relaxed shape (Å), forces (eV/Å, ±0.009) and work on the way back, half of force times distance (eV), distorted molecules. Atoms in the order of the SMILES, hydrogens last

## CS(=O)(=O)[C@H]1CC[C@@H](F)C1

atom x y z dx dy dz Fx Fy Fz work
C1 -0.590 0.843 -2.153 -0.163 -0.028 -0.029 4.318 0.318 4.781 0.426
S2 -1.799 0.548 -0.987 -0.138 -0.053 -0.100 12.864 17.328 11.037 1.899
O3 -2.565 -0.455 -1.075 -0.026 -0.022 0.282 -12.582 -14.429 -3.787 0.212
O4 -2.149 1.893 -0.334 0.044 0.010 0.186 -0.329 -3.108 -3.236 0.324
C5 -0.731 -0.108 0.707 0.078 -0.064 0.171 -3.790 -6.070 -11.774 0.960
C6 -0.053 -1.367 0.281 0.097 0.049 -0.015 -3.773 -0.474 -3.983 0.165
C7 1.086 -1.393 1.009 -0.059 -0.041 -0.101 5.868 -1.083 7.306 0.520
C8 1.646 -0.074 1.044 0.069 -0.165 0.083 -2.633 6.151 -2.532 0.703
F9 2.005 0.142 -0.330 -0.074 -0.123 0.006 1.264 0.384 0.141 0.070
C10 0.117 0.729 1.032 -0.175 -0.159 -0.058 13.936 12.336 5.638 2.364
H11 -1.078 1.129 -2.914 -0.096 -0.120 0.065 -3.047 2.188 -6.252 0.188
H12 -0.068 -0.048 -2.268 -0.131 0.015 0.108 0.698 -1.717 -0.672 0.095
H13 0.215 1.604 -1.827 -0.075 -0.003 -0.049 -1.861 -1.032 -0.132 -0.075
H14 -1.525 -0.142 1.193 0.113 -0.019 -0.048 -6.986 -1.087 4.368 0.489
H15 0.241 -1.465 -0.790 0.158 0.087 -0.032 -0.710 0.395 0.473 0.046
H16 -0.763 -2.074 0.495 0.042 0.159 -0.092 -1.169 -2.582 0.232 0.240
H17 1.901 -2.030 0.884 -0.010 0.015 0.115 0.869 -1.799 -1.162 0.085
H18 0.989 -1.477 2.110 0.041 0.070 -0.056 -1.004 -0.732 -0.006 0.046
H19 2.273 0.629 1.710 -0.089 0.223 0.066 -0.296 -2.360 -0.828 0.277
H20 0.370 1.808 0.539 0.018 -0.037 -0.035 -0.955 -2.518 0.361 -0.032
H21 0.136 1.084 2.079 0.036 -0.017 -0.061 -0.683 -0.111 0.027 0.012

Sum of the work: 9.015 eV. Energy above the relaxed shape: 8.736 eV

## [N-]=[N+]=CCCCCC(=O)O

atom x y z dx dy dz Fx Fy Fz work
N1 2.880 -1.182 1.561 -0.033 -0.061 0.018 11.019 7.070 1.830 0.381
N2 1.995 -1.725 1.416 0.026 0.028 0.000 -13.439 -9.070 -2.203 0.302
C3 0.883 -2.521 1.199 0.018 -0.114 -0.044 1.084 1.808 -0.064 0.092
C4 -0.073 -2.150 0.007 -0.074 -0.046 -0.040 4.860 -0.751 1.605 0.195
C5 0.150 -0.784 -0.392 0.005 -0.108 0.073 2.627 4.531 -4.718 0.410
C6 -0.288 0.273 0.546 0.008 -0.100 -0.004 3.652 4.094 0.938 0.192
C7 -0.146 1.840 0.033 0.001 0.051 0.013 -5.204 -1.271 3.195 0.014
C8 -1.223 2.199 -0.993 -0.094 0.083 0.077 2.012 -2.884 -0.336 0.227
O9 -2.107 1.549 -1.445 -0.007 0.081 -0.078 -2.545 -1.966 0.989 0.109
O10 -0.839 3.197 -1.671 -0.024 -0.075 0.022 0.859 5.568 -2.071 0.242
H11 0.720 -3.293 1.940 0.034 -0.087 0.000 0.194 0.309 -0.128 0.010
H12 0.234 -2.812 -0.759 0.018 -0.008 0.006 -0.634 -0.760 -1.027 0.006
H13 -1.036 -2.139 0.292 0.001 0.138 -0.048 -3.466 -1.069 1.007 0.100
H14 1.293 -0.465 -0.775 0.108 0.025 -0.023 -2.466 -1.273 1.270 0.164
H15 -0.384 -0.495 -1.375 0.070 0.079 -0.004 0.422 -0.996 1.268 0.027
H16 -1.244 0.246 0.824 0.094 0.049 0.003 -4.062 -0.786 0.835 0.209
H17 0.259 0.319 1.511 -0.038 0.039 0.050 0.023 -0.489 -0.530 0.023
H18 0.773 2.024 -0.308 -0.086 0.051 0.051 3.419 0.856 -1.627 0.167
H19 -0.377 2.658 0.858 -0.067 0.133 0.048 0.711 -2.016 -1.010 0.182
H20 -1.552 3.526 -2.283 -0.044 0.104 0.065 0.934 -0.908 0.775 0.043

Sum of the work: 3.094 eV. Energy above the relaxed shape: 3.094 eV